Geometry and vibrations of C=C(CO/C=C/C(C)(C)C)C(C)C, C12H22O (calculated, isolated molecules, Å, at the energy minimum)

35
C=C(CO/C=C/C(C)(C)C)C(C)C C12H22O
C -1.173 2.036 -1.489
C -1.577 1.229 -0.507
C -1.278 1.605 0.926
O -1.023 0.492 1.771
C 0.156 -0.164 1.591
C 1.123 0.118 0.714
C 2.410 -0.657 0.573
C 3.582 0.295 0.831
C 2.501 -1.834 1.537
C 2.503 -1.177 -0.865
C -2.386 -0.027 -0.711
C -2.573 -0.395 -2.174
C -3.741 0.084 -0.008
H -1.416 1.850 -2.525
H -0.584 2.919 -1.273
H -0.443 2.309 0.969
H -2.150 2.083 1.371
H 0.223 -0.989 2.285
H 1.004 0.944 0.024
H 3.557 0.668 1.854
H 4.533 -0.216 0.671
H 3.541 1.152 0.156
H 1.694 -2.548 1.370
H 2.461 -1.502 2.575
H 3.447 -2.356 1.389
H 3.452 -1.692 -1.026
H 2.437 -0.355 -1.579
H 1.691 -1.874 -1.076
H -1.830 -0.835 -0.224
H -3.165 0.358 -2.696
H -1.618 -0.496 -2.688
H -3.102 -1.344 -2.252
H -4.324 0.900 -0.437
H -3.627 0.260 1.060
H -4.307 -0.839 -0.136

Vibrational wavenumbers, cm⁻¹: 31, 34, 55, 82, 116, 163, 179, 220, 242, 256, 281, 286, 293, 304, 317, 331, 346, 351, 389, 407, 435, 475, 485, 510, 589, 646, 707, 763, 799, 834, 910, 918, 931, 942, 951, 960, 960, 971, 974, 980, 996, 1041, 1051, 1058, 1122, 1151, 1176, 1193, 1245, 1254, 1279, 1294, 1316, 1333, 1338, 1372, 1384, 1392, 1396, 1401, 1405, 1417, 1426, 1457, 1485, 1490, 1494, 1495, 1498, 1502, 1509, 1510, 1514, 1524, 1526, 1695, 1705, 3021, 3024, 3026, 3030, 3031, 3032, 3035, 3095, 3097, 3100, 3104, 3104, 3106, 3108, 3109, 3110, 3116, 3124, 3143, 3177, 3210, 3236
Zero-point energy: 198.7 kcal/mol
Entropy at 298.15 K (vibrations below 60 cm^-1 counted as 60): 516.8 J/(mol K)
Rotational constants (GHz): 1.244, 0.412, 0.389